## Reaction enthalpies from bond strengths (calculated, gas phase, 298.15 K, bond dissociation enthalpies in kJ/mol, machine-learned potential, ±2 kJ/mol)

COC(=O)CC(=S)OC + [H][H] → COC(=O)CC(O)=S + C; broken O-C in COC(=O)CC(=S)OC 269, H-H in [H][H] 435; formed O-H in COC(=O)CC(O)=S 357, C-H in C 438; ΔH 704 - 795 = -91 kJ/mol